## Computed geometry (gas phase, Å, at the energy minimum)

### C=CC[C@H](C)OOC, C6H12O2

Rotational constants (GHz): 3.577, 1.086, 0.906

20
C=CC[C@H](C)OOC C6H12O2
O -1.416 -0.215 0.946
H -0.392 1.515 2.520
H 1.126 0.301 0.832
H 2.872 -0.074 -2.877
O -0.738 -0.502 2.202
H -1.961 0.898 3.105
H 2.149 -1.248 -0.884
H 0.387 1.253 -0.462
C 0.696 0.247 -0.170
C -0.539 -0.645 -0.091
H -0.782 -0.892 -2.204
C -1.383 -0.598 -1.345
C 2.125 0.352 -2.224
C 1.721 -0.279 -1.123
H -0.457 0.432 3.939
H -2.234 -1.270 -1.259
H 1.718 1.318 -2.495
H -1.751 0.414 -1.512
C -0.904 0.666 2.975
H -0.239 -1.675 0.126

### CC(C)n1nnc(C(=O)O)n1, C5H8N4O2

Rotational constants (GHz): 2.603, 0.642, 0.579

19
CC(C)n1nnc(C(=O)O)n1 C5H8N4O2
N 0.544 0.226 0.706
C 0.884 0.152 3.183
H 0.637 -0.789 -3.180
C 0.696 -0.846 -2.095
N -1.036 -0.773 1.911
O 1.929 0.727 3.231
H 1.630 -0.390 -1.772
H -1.421 -0.590 -1.764
O 0.253 -0.314 4.271
H 0.695 -1.893 -1.801
N -0.444 -0.240 -0.030
C -0.484 -0.108 -1.490
H -0.591 1.461 -2.942
H 0.406 1.850 -1.534
H -0.570 -0.741 3.995
C 0.144 -0.124 1.922
H -1.360 1.868 -1.403
C -0.511 1.364 -1.861
N -1.401 -0.841 0.655

### CC/C=N/OC(=O)Cc1ccco1, C9H11NO3

Rotational constants (GHz): 0.849, 0.763, 0.467

24
CC/C=N/OC(=O)Cc1ccco1 C9H11NO3
C -0.172 -1.703 0.577
O -1.919 -0.038 -1.321
H -1.018 1.856 -2.325
O 0.594 -1.243 1.602
C -0.648 1.754 -1.308
H 1.284 1.471 0.683
H -0.023 2.432 1.352
H 0.256 -2.769 -1.265
H -0.168 3.736 -0.797
C 1.882 -1.576 1.312
C -1.635 -1.448 0.681
C -2.253 -1.192 -0.673
H -2.160 -2.307 1.093
C 0.313 2.756 -0.760
H 2.617 -1.284 2.039
O -3.007 -1.940 -1.224
H 1.519 3.202 0.966
H 1.153 2.815 -1.456
N -1.023 0.778 -0.584
C 1.949 -2.232 0.130
C 0.602 -2.318 -0.352
H 2.840 -2.609 -0.339
H -1.787 -0.587 1.327
C 0.803 2.447 0.645

### CC/C=N\OC(=O)Cc1ccco1, C9H11NO3

Rotational constants (GHz): 1.005, 0.708, 0.475

24
CC/C=N\OC(=O)Cc1ccco1 C9H11NO3
C -0.918 -1.685 -1.471
C 2.061 -1.398 0.877
H -2.839 0.560 -2.576
C 1.355 -1.445 2.031
H 2.597 -2.134 0.308
H -0.866 -2.601 -0.885
H 0.293 0.245 3.085
O -0.547 1.327 -0.510
H 0.034 -1.167 -1.381
H 1.189 -2.314 2.641
O 2.074 -0.133 0.375
H 0.742 2.601 1.696
C 0.352 2.337 -0.362
O 0.449 3.299 -1.060
C 1.207 2.070 0.866
H -1.896 -0.560 0.084
H -3.008 -1.321 -1.054
N -1.433 1.527 -1.605
C 1.354 0.642 1.234
C -2.057 -0.797 -0.966
H -1.067 -1.956 -2.516
C 0.892 -0.109 2.265
H 2.172 2.536 0.678
C -2.140 0.474 -1.752

### C=C[C@H](O)N/C=C/B(O)O, C5H10BNO3

Rotational constants (GHz): 3.300, 0.518, 0.478

20
C=C[C@H](O)N/C=C/B(O)O C5H10BNO3
N -0.987 -0.159 0.172
H -2.728 0.668 1.877
H 0.042 1.576 0.475
H 3.975 -0.625 -0.545
C 1.366 -0.691 -0.217
C 0.068 -1.014 -0.024
H 0.048 1.044 -1.781
O 2.037 -3.112 -0.281
H 2.789 -3.701 -0.369
H -0.208 -2.060 0.010
H -1.902 -0.534 -0.017
C -2.870 1.609 1.364
B 2.425 -1.802 -0.343
O 3.764 -1.557 -0.522
H -3.705 2.223 1.666
C -0.847 1.245 -0.072
C -2.043 2.012 0.403
H -2.186 2.962 -0.093
O -0.693 1.560 -1.449
H 1.655 0.356 -0.255

### C=C[C@H](O)N/C=C\B(O)O, C5H10BNO3

Rotational constants (GHz): 2.979, 0.576, 0.519

20
C=C[C@H](O)N/C=C\B(O)O C5H10BNO3
H -2.490 0.084 1.279
O 1.961 -0.210 1.525
O -1.354 -0.969 -1.744
H 0.093 -0.176 0.677
B 2.647 0.656 0.703
H -3.739 -2.004 1.150
H 2.468 1.965 -1.158
H 2.525 -0.541 2.227
H 0.195 1.574 -1.682
H -1.963 0.826 -1.162
C -1.512 -0.046 -0.683
C -2.419 -0.552 0.405
H 4.393 1.486 0.427
C -3.105 -1.689 0.334
H -0.892 -1.737 -1.394
C 1.931 1.303 -0.490
O 3.963 0.873 1.023
H -3.059 -2.316 -0.544
N -0.273 0.366 -0.092
C 0.629 1.106 -0.804